A distorted molecule, calculated positions (bohr) and forces (hartree/bohr, ±0.00018). Atoms in the order of the SMILES, hydrogens last

CC(=O)[C@H]1CC[C@H]1C(C)C:

Energy above the relaxed shape: 0.0710 hartree

Positions:
C1 -4.580 3.688 0.591
C2 -2.024 2.261 1.657
O3 -2.308 1.056 3.601
C4 0.204 2.453 -0.162
C5 2.513 3.229 1.746
C6 3.382 0.443 1.974
C7 1.598 -0.078 -0.488
C8 0.132 -2.626 -0.549
C9 -1.786 -2.428 -2.753
C10 1.911 -4.706 -0.848
H11 -4.007 5.551 0.487
H12 -4.928 2.938 -1.320
H13 -5.987 3.360 1.740
H14 -0.095 3.561 -1.687
H15 3.893 4.311 0.565
H16 2.095 4.009 3.461
H17 5.180 -0.171 1.743
H18 2.523 -0.560 3.584
H19 2.761 0.132 -2.097
H20 -1.062 -2.650 1.120
H21 -2.887 -4.378 -2.901
H22 -0.752 -2.328 -4.492
H23 -3.152 -0.904 -2.771
H24 0.815 -6.456 -0.845
H25 3.086 -4.619 -2.351
H26 3.176 -4.976 0.822

Forces:
C1 0.1095 -0.0402 -0.0514
C2 -0.0740 0.0049 -0.0286
O3 0.0272 0.0082 -0.0142
C4 0.0277 -0.0393 0.1172
C5 0.0283 -0.0230 -0.0726
C6 -0.0944 -0.0015 -0.0237
C7 0.0037 -0.0187 0.0417
C8 -0.0265 0.0729 -0.0171
C9 -0.0100 -0.0620 -0.0026
C10 -0.0172 -0.0458 0.0737
H11 0.0021 0.0442 -0.0056
H12 0.0004 0.0051 0.0072
H13 -0.0734 -0.0150 0.0612
H14 -0.0139 0.0351 -0.0465
H15 -0.0097 -0.0034 0.0174
H16 -0.0143 0.0305 0.0385
H17 0.0594 -0.0065 -0.0058
H18 0.0025 0.0091 -0.0040
H19 0.0143 -0.0028 -0.0229
H20 0.0084 -0.0092 0.0093
H21 0.0176 0.0411 0.0040
H22 0.0066 0.0027 -0.0139
H23 -0.0002 0.0028 0.0101
H24 0.0040 -0.0038 -0.0082
H25 0.0314 0.0057 -0.0549
H26 -0.0093 0.0088 -0.0083